Relaxed molecules, calculated positions (Å). Atoms in no particular order

19
C6H8BNO3
H -1.515 -3.255 -0.849
C -0.889 -2.510 -2.684
B 0.528 2.725 0.988
C -0.184 1.302 0.814
H 0.224 -3.335 -1.117
H -0.712 1.229 -0.135
H 1.920 2.026 2.087
H -0.768 3.675 -0.124
C 0.724 0.120 1.029
O 1.620 0.154 1.859
N -1.077 -2.325 -3.808
H -1.289 -0.679 -0.676
C 0.547 -1.129 0.253
O 0.007 3.843 0.409
C -0.496 -1.400 -0.535
H -0.949 1.246 1.597
O 1.635 2.882 1.738
H 1.333 -1.858 0.405
C -0.658 -2.712 -1.251

Bonds of each atom but hydrogen, with their lengths:
C2: N11 1.155, C19 1.465
B3: C4 1.601, O14 1.363, O17 1.346
C4: B3 1.601, H6 1.088, C9 1.506, H16 1.096
C9: C4 1.506, O10 1.222, C13 1.481
O10: C9 1.222
N11: C2 1.155
C13: C9 1.481, C15 1.335, H18 1.083
O14: B3 1.363, H8 0.955
C15: H12 1.081, C13 1.335, C19 1.503
O17: B3 1.346, H7 0.967
C19: H1 1.091, C2 1.465, H5 1.088, C15 1.503

Double bonds: C9=O10, C13=C15
Triple bond: C2#N11

SMILES: N#CC/C=C/C(=O)CB(O)O

Atoms in the order of the SMILES: N11, C2, C19, C15, C13, C9, O10, C4, B3, O14, O17

---

31
C11H17NOS
H 2.530 1.879 1.286
H 2.751 -1.154 0.726
O 1.401 0.333 2.808
H 2.666 -0.663 -3.593
H -3.342 1.013 -1.293
H 1.118 2.365 0.357
C 2.554 -0.468 -2.541
C 2.076 0.582 -0.347
C 2.589 -0.681 -0.231
H -0.164 -1.016 -1.325
C 0.841 0.764 1.810
H -1.900 0.639 -2.242
S 1.934 1.034 -2.000
N -0.493 0.603 1.605
C -1.897 -0.254 -0.275
C -1.208 0.941 0.388
C -1.262 -0.043 2.653
C -0.910 -1.364 -0.608
H -0.379 -1.709 0.278
H -3.147 -0.586 -2.011
C 2.863 -1.283 -1.490
C 1.654 1.506 0.758
H 3.271 -2.275 -1.609
H -2.645 -0.645 0.420
H -0.515 1.373 -0.329
C -2.617 0.233 -1.526
H -1.368 -1.114 2.474
H -2.254 0.407 2.687
H -0.755 0.100 3.600
H -1.430 -2.214 -1.047
H -1.962 1.701 0.620

Bonds of each atom but hydrogen, with their lengths:
O3: C11 1.223
C7: H4 1.076, S13 1.713, C21 1.365
C8: C9 1.368, S13 1.720, C22 1.501
C9: H2 1.080, C8 1.368, C21 1.422
C11: O3 1.223, N14 1.359, C22 1.523
S13: C7 1.713, C8 1.720
N14: C11 1.359, C16 1.451, C17 1.452
C15: C16 1.530, C18 1.522, H24 1.093, C26 1.523
C16: N14 1.451, C15 1.530, H25 1.087, H31 1.095
C17: N14 1.452, H27 1.091, H28 1.090, H29 1.084
C18: H10 1.092, C15 1.522, H19 1.089, H30 1.089
C21: C7 1.365, C9 1.422, H23 1.079
C22: H1 1.089, H6 1.089, C8 1.501, C11 1.523
C26: H5 1.090, H12 1.092, C15 1.523, H20 1.089

Double bond: O3=C11
Aromatic bonds: C7:S13, C7:C21, C8:C9, C8:S13, C9:C21

SMILES: CC(C)CN(C)C(=O)Cc1cccs1

Atoms in the order of the SMILES: C26, C15, C18, C16, N14, C17, C11, O3, C22, C8, C9, C21, C7, S13

---

20
C6H11ClO2
O 1.650 -0.958 -0.013
H 1.702 1.608 -2.179
H -2.999 -1.138 0.728
H 0.741 -1.291 -0.088
C 1.655 0.394 -0.379
C -2.175 -1.086 0.009
H 2.361 -0.037 -2.361
H 0.210 -0.890 2.213
H -2.150 -0.095 -0.447
C 0.643 1.264 0.312
H -0.927 1.729 1.569
C -0.638 -0.461 1.685
Cl 0.029 0.007 -2.555
H 0.727 2.314 0.051
O -0.948 -1.387 0.649
C 1.590 0.566 -1.892
H -1.484 -0.405 2.376
H -2.321 -1.832 -0.765
C -0.313 0.925 1.183
H 2.645 0.771 -0.097

Bonds of each atom but hydrogen, with their lengths:
O1: H4 0.971, C5 1.401
C5: O1 1.401, C10 1.503, C16 1.524, H20 1.096
C6: H3 1.095, H9 1.091, O15 1.416, H18 1.085
C10: C5 1.503, H14 1.085, C19 1.337
C12: H8 1.087, O15 1.424, H17 1.094, C19 1.510
Cl13: C16 1.786
O15: C6 1.416, C12 1.424
C16: H2 1.087, C5 1.524, H7 1.085, Cl13 1.786
C19: C10 1.337, H11 1.083, C12 1.510

Double bond: C10=C19

SMILES: COC/C=C\[C@@H](O)CCl

Atoms in the order of the SMILES: C6, O15, C12, C19, C10, C5, O1, C16, Cl13

---

14
C6H6ClN
H 0.540 -3.062 0.291
H 2.033 -1.456 1.451
C 0.380 -1.998 0.190
N 1.076 0.227 0.764
C -0.658 -1.495 -0.587
C -0.043 2.192 -0.050
C 0.075 0.700 0.017
H 0.781 2.649 0.484
Cl -1.562 2.754 0.717
C -0.814 -0.121 -0.674
C 1.214 -1.100 0.839
H -1.332 -2.158 -1.109
H -0.075 2.549 -1.076
H -1.613 0.318 -1.255

Bonds of each atom but hydrogen, with their lengths:
C3: H1 1.081, C5 1.391, C11 1.387
N4: C7 1.336, C11 1.336
C5: C3 1.391, C10 1.386, H12 1.080
C6: C7 1.498, H8 1.083, Cl9 1.792, H13 1.087
C7: N4 1.336, C6 1.498, C10 1.394
Cl9: C6 1.792
C10: C5 1.386, C7 1.394, H14 1.081
C11: H2 1.083, C3 1.387, N4 1.336

Aromatic bonds: C3:C5, C3:C11, N4:C7, N4:C11, C5:C10, C7:C10

SMILES: ClCc1ccccn1

Atoms in the order of the SMILES: Cl9, C6, C7, C10, C5, C3, C11, N4